Calculated enthalpies of isomers (gas phase, 298.15 K)

**C7H9NO2S (±0.9 kJ/mol)**

isomer: relative enthalpy (kJ/mol)
C[S@](=O)[N@]1C[C@H]1c1ccco1: 0.0
C[S@](=O)[N@@]1C[C@@H]1c1ccco1: 1.4
C[S@](=O)[N@@]1C[C@H]1c1ccco1: 13.0
C[S@](=O)[N@]1C[C@@H]1c1ccco1: 20.0

**C11H12O3 (±1 kJ/mol)**

O=C(/C=C/[C@H](O)c1ccccc1)CO: 0.0
O=C(/C=C\[C@H](O)c1ccccc1)CO: 5.7

**C14H20O (±1 kJ/mol)**

COC/C=C/c1cccc(C(C)(C)C)c1: 0.0
COC/C=C\c1cccc(C(C)(C)C)c1: 4.9

**C5H6N2O3S (±2 kJ/mol)**

NC(=O)[C@H]1C(=O)NC(=O)[C@@H]1S: 0.0
CSN1C(=O)CC(=O)NC1=O: 58.4
CS(=O)(=O)[C@H]1NC(=O)[C@@H]1C#N: 262.5
C[S@](=O)/C=N\OC(=O)CC#N: 435.6
N#CCCSC(=O)C[N+](=O)[O-]: 442.1
N#CCCC(=S)OC[N+](=O)[O-]: 484.1

**C11H13NS (±2 kJ/mol)**

c1cc2c(cn1)[C@H]1CCCC[C@H]1S2: 0.0
CC(C)(C)c1cccc2cnsc12: 6.6
c1cc2c(c3c1CCC3)CSCN2: 21.6
CC(C)(C)c1cccc(C#N)c1S: 48.7
C=Cc1cnc2c(c1)SC[C@H](C)C2: 61.2
C=Cc1cc2c(cn1)CCSCC2: 74.0

**C14H14N2O (±1.1 kJ/mol)**

Nc1ccc([C@H](O)/C=C/c2ccncc2)cc1: 0.0
Nc1ccc([C@H](O)/C=C\c2ccncc2)cc1: 10.1

**C6H9FO3 (±1.9 kJ/mol)**

CC(=O)OC/C(O)=C/CF: 0.0
O=C(/C=C/CCO)OCF: 21.4
O=C(/C=C/CF)OCCO: 34.0
O=C(/C=C/F)OCCCO: 35.4
CO/C=C/C(=O)OCCF: 52.4

**C7H11NO3 (±0.9 kJ/mol)**

C/N=C(\CC(C)=O)CC(=O)O: 0.0
C/N=C(/CC(C)=O)CC(=O)O: 0.4